Bond strengths of C#CC1CCC(O)CC1 (computed, gas phase, 298.15 K, ±0.5 kcal/mol)

bond: radicals formed | bond dissociation enthalpy (kcal/mol)
C-H: C#C[C]1CCC(O)CC1 + [H] | 87.6
C-H: C#CC1CC[C](O)CC1 + [H] | 94.3
C-O: C#CC1CC[CH]CC1 + [OH] | 96.0
C-H: C#CC1C[CH]C(O)CC1 + [H] | 99.9
C-H: C#CC1[CH]CC(O)CC1 + [H] | 100.0
O-H: C#CC1CCC([O])CC1 + [H] | 105.9
C-C: [C]#C + OC1CC[CH]CC1 | 124.6
C-H: [C]#CC1CCC(O)CC1 + [H] | 133.1